**Conformers (calculated, gas phase, atoms numbered as in the SMILES, hydrogens last, ±0.1 kcal/mol)**

**COC(CC1CC1)(NC(C)=O)OC**

conformer: shape | relative energy (kcal/mol)
1: C1-O2-C3-C4 172°; O2-C3-C4-C5 177°; C3-C4-C5-C6 162°; O2-C3-N8-C9 64°; C3-N8-C9-C10 179° | 0.00
2: C1-O2-C3-C4 172°; O2-C3-C4-C5 -177°; C3-C4-C5-C6 -88°; O2-C3-N8-C9 62°; C3-N8-C9-C10 -177° | 1.58
3: C1-O2-C3-C4 170°; O2-C3-C4-C5 49°; C3-C4-C5-C6 172°; O2-C3-N8-C9 57°; C3-N8-C9-C10 180° | 3.61
4: C1-O2-C3-C4 -60°; O2-C3-C4-C5 -174°; C3-C4-C5-C6 -166°; O2-C3-N8-C9 66°; C3-N8-C9-C10 -17° | 3.98
5: C1-O2-C3-C4 16°; O2-C3-C4-C5 -180°; C3-C4-C5-C6 93°; O2-C3-N8-C9 68°; C3-N8-C9-C10 170° | 4.22

**N/C=C/[C@@H]1C[C@@H]1[SiH3]**

1: H8-N1-C2-C3 -148°; C2-C3-C4-C5 -29° | 0.00
2: H8-N1-C2-C3 19°; C2-C3-C4-C5 -26° | 0.10
3: H8-N1-C2-C3 17°; C2-C3-C4-C5 128° | 0.74
4: H8-N1-C2-C3 -148°; C2-C3-C4-C5 158° | 1.37

**N/C=C/[C@@H]1C[C@H]1[SiH3]**

1: H8-N1-C2-C3 148°; C2-C3-C4-C5 -28° | 0.00
2: H8-N1-C2-C3 -17°; C2-C3-C4-C5 -32° | 0.06
3: H8-N1-C2-C3 18°; C2-C3-C4-C5 102° | 0.06

**N/C=C\[C@@H]1C[C@H]1[SiH3]**

1: H8-N1-C2-C3 -19°; C2-C3-C4-C5 134° | 0.00
2: H8-N1-C2-C3 152°; C2-C3-C4-C5 -63° | 0.42
3: H8-N1-C2-C3 -156°; C2-C3-C4-C5 39° | 3.27

**CP(C)[C@@H]1NCC[C@@](C)([C@@H](O)c2cc3cnnnc3[nH]2)S1**

1: C1-P2-C4-N5 78°; C7-C8-C10-O11 174°; C8-C10-O11-H38 -43°; C8-C10-C12-C13 82°; P2 on C4 equatorial; C9 on C8 equatorial; C10 on C8 axial | 0.00
2: C1-P2-C4-N5 -175°; C7-C8-C10-O11 67°; C8-C10-O11-H38 177°; C8-C10-C12-C13 121°; P2 on C4 equatorial; C9 on C8 equatorial; C10 on C8 axial | 0.22
3: C1-P2-C4-N5 -69°; C7-C8-C10-O11 173°; C8-C10-O11-H38 -43°; C8-C10-C12-C13 81°; P2 on C4 equatorial; C9 on C8 equatorial; C10 on C8 axial | 1.82
4: C1-P2-C4-N5 75°; C7-C8-C10-O11 67°; C8-C10-O11-H38 177°; C8-C10-C12-C13 120°; P2 on C4 equatorial; C9 on C8 equatorial; C10 on C8 axial | 2.58
5: C1-P2-C4-N5 -57°; C7-C8-C10-O11 67°; C8-C10-O11-H38 175°; C8-C10-C12-C13 121°; P2 on C4 equatorial; C9 on C8 equatorial; C10 on C8 axial | 3.65

**CP(C)[C@@H]1NCC[C@](C)([C@H](O)c2cc3cnnnc3[nH]2)S1**

1: C1-P2-C4-N5 -65°; C7-C8-C10-O11 -61°; C8-C10-O11-H38 -79°; C8-C10-C12-C13 -123°; hydrogen bond N5-H···O11 2.19 Å | 0.00
2: C1-P2-C4-N5 44°; C7-C8-C10-O11 -178°; C8-C10-O11-H38 158°; C8-C10-C12-C13 -93°; P2 on C4 equatorial; C9 on C8 axial; C10 on C8 equatorial | 0.50
3: C1-P2-C4-N5 -163°; C7-C8-C10-O11 -180°; C8-C10-O11-H38 51°; C8-C10-C12-C13 91°; P2 on C4 axial; C9 on C8 equatorial; C10 on C8 axial | 2.04
4: C1-P2-C4-N5 -59°; C7-C8-C10-O11 63°; C8-C10-O11-H38 67°; C8-C10-C12-C13 -77° | 3.49
5: C1-P2-C4-N5 -58°; C7-C8-C10-O11 -73°; C8-C10-O11-H38 -57°; C8-C10-C12-C13 75° | 3.90